Calculated bond strengths (isolated molecules, 298.15 K, ±2 kJ/mol)

**CC(=O)ON1CCC(Br)CC1**

bond	radicals formed	bond dissociation enthalpy (kJ/mol)
C-C	[CH3] + O=[C]ON1CCC(Br)CC1	383
C-O	C[C]=O + [O]N1CCC(Br)CC1	275
N-O	CC([O])=O + BrC1CC[N]CC1	227
C-Br	CC(=O)ON1CC[CH]CC1 + [Br]	297
C-H	[CH2]C(=O)ON1CCC(Br)CC1 + [H]	409
C-H	CC(=O)ON1[CH]CC(Br)CC1 + [H]	396
C-H	CC(=O)ON1C[CH]C(Br)CC1 + [H]	408
C-H	CC(=O)ON1CC[C](Br)CC1 + [H]	410

**N#Cc1cccc2ccc(C(N)=O)cc12**

bond	radicals formed	bond dissociation enthalpy (kJ/mol)
C-C	[C]#N + NC(=O)c1ccc2ccc[c]c2c1	563
C-C	N#Cc1cccc2cc[c]cc12 + N[C]=O	423
C-N	N#Cc1cccc2ccc([C]=O)cc12 + [NH2]	415
C-H	N#Cc1[c]ccc2ccc(C(N)=O)cc12 + [H]	480
C-H	N#Cc1c[c]cc2ccc(C(N)=O)cc12 + [H]	476
C-H	N#Cc1cc[c]c2ccc(C(N)=O)cc12 + [H]	475
C-H	N#Cc1cccc2[c]cc(C(N)=O)cc12 + [H]	475
C-H	N#Cc1cccc2c[c]c(C(N)=O)cc12 + [H]	472
N-H	N#Cc1cccc2ccc(C([NH])=O)cc12 + [H]	466
C-H	N#Cc1cccc2ccc(C(N)=O)[c]c12 + [H]	469

**CSC=C=CC1CC1**

bond	radicals formed	bond dissociation enthalpy (kJ/mol)
C-S	[CH3] + [S]C=C=CC1CC1	288
C-S	C[S] + [CH]=C=CC1CC1	262
C-C	[CH]=C=CSC + [CH]1CC1	357
C-H	[CH2]SC=C=CC1CC1 + [H]	394
C-H	CS[C]=C=CC1CC1 + [H]	364
C-H	CSC=C=[C]C1CC1 + [H]	352
C-H	CSC=C=C[C]1CC1 + [H]	407
C-H	CSC=C=CC1[CH]C1 + [H]	456

**NCCOC(=O)NCF**

bond	radicals formed	bond dissociation enthalpy (kJ/mol)
C-N	[NH2] + [CH2]COC(=O)NCF	366
C-C	[CH2]N + [CH2]OC(=O)NCF	346
C-O	[CH2]CN + [O]C(=O)NCF	381
C-O	NCC[O] + O=[C]NCF	419
C-N	NCCO[C]=O + [NH]CF	421
C-N	[NH]C(=O)OCCN + [CH2]F	424
C-F	[CH2]NC(=O)OCCN + [F]	460
N-H	[NH]CCOC(=O)NCF + [H]	418
C-H	N[CH]COC(=O)NCF + [H]	383
C-H	NC[CH]OC(=O)NCF + [H]	410
N-H	NCCOC(=O)[N]CF + [H]	460
C-H	NCCOC(=O)N[CH]F + [H]	416

**CCNC(=O)c1cccc(C2CC2)c1**

bond	radicals formed	bond dissociation enthalpy (kJ/mol)
C-C	[CH3] + [CH2]NC(=O)c1cccc(C2CC2)c1	347
C-N	[CH2]C + [NH]C(=O)c1cccc(C2CC2)c1	394
C-N	CC[NH] + O=[C]c1cccc(C2CC2)c1	402
C-C	CCN[C]=O + [c]1cccc(C2CC2)c1	423
C-C	CCNC(=O)c1c[c]ccc1 + [CH]1CC1	473
C-H	[CH2]CNC(=O)c1cccc(C2CC2)c1 + [H]	427
C-H	C[CH]NC(=O)c1cccc(C2CC2)c1 + [H]	388
N-H	CC[N]C(=O)c1cccc(C2CC2)c1 + [H]	444
C-H	CCNC(=O)c1[c]ccc(C2CC2)c1 + [H]	464
C-H	CCNC(=O)c1c[c]cc(C2CC2)c1 + [H]	471
C-H	CCNC(=O)c1cc[c]c(C2CC2)c1 + [H]	470
C-H	CCNC(=O)c1cccc([C]2CC2)c1 + [H]	410
C-H	CCNC(=O)c1cccc(C2[CH]C2)c1 + [H]	453
C-H	CCNC(=O)c1[c]c(C2CC2)ccc1 + [H]	462

**NS(=O)(=O)c1nnsn1**

bond	radicals formed	bond dissociation enthalpy (kJ/mol)
N-S	[NH2] + O=[S](=O)c1nnsn1	338
C-S	N[S](=O)=O + [c]1nnsn1	335
N-H	[NH]S(=O)(=O)c1nnsn1 + [H]	460